Computed bond lengths and angles (gas phase, atoms numbered as in the SMILES, hydrogens last)

O=C[C@@]1(C(F)F)CO[C@@H]1F:

bond: length (Å)
O1=C2: 1.206
C2-C3: 1.513
C3-C4: 1.505
C4-F5: 1.362
C4-F6: 1.356
C3-C7: 1.542
C7-O8: 1.445
O8-C9: 1.397
C9-F10: 1.366
C9-C3: 1.543
C2-H11: 1.099
C4-H12: 1.087
C7-H13: 1.088
C7-H14: 1.087
C9-H15: 1.087

angle: value (degrees)
O1-C2-C3: 121.1
C2-C3-C4: 112.5
C2-C3-C7: 114.7
C2-C3-C9: 114.1
C4-C3-C7: 114.4
C4-C3-C9: 114.9
C7-C3-C9: 83.3
C3-C4-F5: 108.5
C3-C4-F6: 109.8
F5-C4-F6: 107.1
C3-C7-O8: 91.2
C7-O8-C9: 92.4
O8-C9-F10: 111.2
O8-C9-C3: 93.0

O=C[C@@]1(C(F)F)CO[C@H]1F:

bond: length (Å)
O1=C2: 1.204
C2-C3: 1.512
C3-C4: 1.506
C4-F5: 1.361
C4-F6: 1.355
C3-C7: 1.537
C7-O8: 1.447
O8-C9: 1.396
C9-F10: 1.368
C9-C3: 1.544
C2-H11: 1.101
C4-H12: 1.087
C7-H13: 1.086
C7-H14: 1.089
C9-H15: 1.088

angle: value (degrees)
O1-C2-C3: 123.0
C2-C3-C4: 111.5
C2-C3-C7: 115.1
C2-C3-C9: 112.7
C4-C3-C7: 115.6
C4-C3-C9: 115.8
C7-C3-C9: 83.6
C3-C4-F5: 109.6
C3-C4-F6: 109.0
F5-C4-F6: 107.0
C3-C7-O8: 91.1
C7-O8-C9: 92.5
O8-C9-F10: 111.4
O8-C9-C3: 92.8

CC(C)(C1CCC1)S(=O)(=O)Nc1cncc2nnc3c(c12)OCC3:

bond: length (Å)
C1-C2: 1.526
C2-C3: 1.525
C2-C4: 1.534
C4-C5: 1.548
C5-C6: 1.545
C6-C7: 1.544
C2-S8: 1.808
S8=O9: 1.427
S8=O10: 1.428
S8-N11: 1.650
N11-C12: 1.407
C12:C13: 1.376
C13:N14: 1.363
N14:C15: 1.307
C15:C16: 1.421
C16:N17: 1.359
N17:N18: 1.311
N18:C19: 1.340
C19:C20: 1.373
C20:C21: 1.397
C20-O22: 1.351
O22-C23: 1.465
C23-C24: 1.536
C7-C4: 1.544
C21:C12: 1.422
C21:C16: 1.416
C24-C19: 1.502
C1-H25: 1.090
C1-H26: 1.091
C1-H27: 1.088
C3-H28: 1.089
C3-H29: 1.087
C3-H30: 1.089
C4-H31: 1.092
C5-H32: 1.088
C5-H33: 1.090
C6-H34: 1.087
C6-H35: 1.089
C7-H36: 1.089
C7-H37: 1.086
N11-H38: 1.011
C13-H39: 1.078
C15-H40: 1.082
C23-H41: 1.084
C23-H42: 1.088
C24-H43: 1.087
C24-H44: 1.090

angle: value (degrees)
C1-C2-C3: 110.9
C1-C2-C4: 109.2
C1-C2-S8: 108.8
C3-C2-C4: 113.5
C3-C2-S8: 109.3
C4-C2-S8: 105.0
C2-C4-C5: 119.0
C2-C4-C7: 122.3
C5-C4-C7: 88.3
C4-C5-C6: 87.6
C5-C6-C7: 88.4
C6-C7-C4: 87.7
C2-S8-O9: 108.0
C2-S8-O10: 107.7

COc1ccc(/C=C/C=C/C=C\C(C)(C)C)cc1:

bond: length (Å)
C1-O2: 1.414
O2-C3: 1.358
C3:C4: 1.399
C4:C5: 1.379
C5:C6: 1.405
C6-C7: 1.459
C7=C8: 1.348
C8-C9: 1.441
C9=C10: 1.351
C10-C11: 1.448
C11=C12: 1.347
C12-C13: 1.516
C13-C14: 1.532
C13-C15: 1.530
C13-C16: 1.532
C6:C17: 1.393
C17:C18: 1.394
C18:C3: 1.390
C1-H19: 1.085
C1-H20: 1.091
C1-H21: 1.091
C4-H22: 1.080
C5-H23: 1.081
C7-H24: 1.086
C8-H25: 1.085
C9-H26: 1.086
C10-H27: 1.082
C11-H28: 1.085
C12-H29: 1.085
C14-H30: 1.088
C14-H31: 1.090
C14-H32: 1.091
C15-H33: 1.091
C15-H34: 1.091
C15-H35: 1.090
C16-H36: 1.088
C16-H37: 1.092
C16-H38: 1.090
C17-H39: 1.082
C18-H40: 1.079

angle: value (degrees)
C1-O2-C3: 116.9
O2-C3-C4: 115.7
O2-C3-C18: 124.7
C4-C3-C18: 119.6
C3-C4-C5: 120.4
C4-C5-C6: 121.2
C5-C6-C7: 123.3
C5-C6-C17: 117.5
C7-C6-C17: 119.2
C6-C7-C8: 126.9
C7-C8-C9: 123.1
C8-C9-C10: 123.8
C9-C10-C11: 122.6
C10-C11-C12: 128.4

COc1ccc(/C=C/C=C\C=C\C(C)(C)C)cc1:

bond: length (Å)
C1-O2: 1.414
O2-C3: 1.359
C3:C4: 1.399
C4:C5: 1.379
C5:C6: 1.405
C6-C7: 1.460
C7=C8: 1.348
C8-C9: 1.445
C9=C10: 1.352
C10-C11: 1.450
C11=C12: 1.342
C12-C13: 1.504
C13-C14: 1.524
C13-C15: 1.532
C13-C16: 1.532
C6:C17: 1.393
C17:C18: 1.394
C18:C3: 1.390
C1-H19: 1.091
C1-H20: 1.091
C1-H21: 1.085
C4-H22: 1.081
C5-H23: 1.081
C7-H24: 1.086
C8-H25: 1.083
C9-H26: 1.084
C10-H27: 1.084
C11-H28: 1.082
C12-H29: 1.089
C14-H30: 1.090
C14-H31: 1.091
C14-H32: 1.090
C15-H33: 1.091
C15-H34: 1.090
C15-H35: 1.091
C16-H36: 1.090
C16-H37: 1.091
C16-H38: 1.091
C17-H39: 1.083
C18-H40: 1.079

angle: value (degrees)
C1-O2-C3: 116.8
O2-C3-C4: 115.7
O2-C3-C18: 124.7
C4-C3-C18: 119.6
C3-C4-C5: 120.3
C4-C5-C6: 121.3
C5-C6-C7: 123.3
C5-C6-C17: 117.4
C7-C6-C17: 119.3
C6-C7-C8: 126.8
C7-C8-C9: 122.5
C8-C9-C10: 126.2
C9-C10-C11: 126.1
C10-C11-C12: 122.6

CS(=O)(=O)c1cnccc1B(O)O:

bond: length (Å)
C1-S2: 1.764
S2=O3: 1.430
S2=O4: 1.444
S2-C5: 1.770
C5:C6: 1.393
C6:N7: 1.334
N7:C8: 1.332
C8:C9: 1.391
C9:C10: 1.396
C10-B11: 1.592
B11-O12: 1.363
B11-O13: 1.347
C10:C5: 1.406
C1-H14: 1.088
C1-H15: 1.086
C1-H16: 1.087
C6-H17: 1.081
C8-H18: 1.082
C9-H19: 1.080
O12-H20: 0.960
O13-H21: 0.971

angle: value (degrees)
C1-S2-O3: 108.2
C1-S2-O4: 107.7
C1-S2-C5: 104.3
O3-S2-O4: 118.7
O3-S2-C5: 108.4
O4-S2-C5: 108.7
S2-C5-C6: 115.5
S2-C5-C10: 123.7
C6-C5-C10: 120.8
C5-C6-N7: 123.3
C6-N7-C8: 116.6
N7-C8-C9: 123.8
C8-C9-C10: 120.8
C9-C10-B11: 116.1